Computed electron affinities of radicals (gas phase, 298.15 K, from a machine-learned potential, ±0.03 eV):

| radical | anion | electron affinity (eV) |
| --- | --- | --- |
| C=C[C](NC=COC(F)(F)F)C(=O)OC | C=C[C-](NC=COC(F)(F)F)C(=O)OC | 1.716 |
| C=CC([N]C=COC(F)(F)F)C(=O)OC | C=CC([N-]C=COC(F)(F)F)C(=O)OC | 2.019 |